Conformers (calculated, isolated molecules, atoms numbered as in the SMILES, hydrogens last, from a machine-learned potential, ±0.1 kcal/mol)

N#C[C@H]1[C@@H](C(N)=O)CN1/C=C/c1ccccc1:

| conformer | shape | energy above the lowest (kcal/mol) |
| --- | --- | --- |
| 1 | C3-C4-C5-N6 56°; C4-C5-N6-H20 -13°; C8-N9-C10-C11 21°; C10-C11-C12-C13 -18° | 0.00 |
| 2 | C3-C4-C5-N6 56°; C4-C5-N6-H20 -14°; C8-N9-C10-C11 -135°; C10-C11-C12-C13 -162° | 0.12 |
| 3 | C3-C4-C5-N6 -53°; C4-C5-N6-H20 24°; C8-N9-C10-C11 -136°; C10-C11-C12-C13 -163° | 0.67 |
| 4 | C3-C4-C5-N6 -54°; C4-C5-N6-H20 176°; C8-N9-C10-C11 21°; C10-C11-C12-C13 160° | 0.85 |
| 5 | C3-C4-C5-N6 -65°; C4-C5-N6-H20 18°; C8-N9-C10-C11 -24°; C10-C11-C12-C13 163° | 1.82 |

C#Cc1cncc(O)c1:

| conformer | shape | energy above the lowest (kcal/mol) |
| --- | --- | --- |
| 1 | C6-C7-O8-H13 0° | 0.00 |
| 2 | C6-C7-O8-H13 -179° | 0.34 |

C[S@](=O)C/C=C/c1ccc(F)cc1:

| conformer | shape | energy above the lowest (kcal/mol) |
| --- | --- | --- |
| 1 | C1-S2-C4-C5 63°; S2-C4-C5-C6 -118°; C5-C6-C7-C8 -17° | 0.00 |
| 2 | C1-S2-C4-C5 -71°; S2-C4-C5-C6 112°; C5-C6-C7-C8 -171° | 0.45 |
| 3 | C1-S2-C4-C5 55°; S2-C4-C5-C6 76°; C5-C6-C7-C8 164° | 0.59 |
| 4 | C1-S2-C4-C5 172°; S2-C4-C5-C6 117°; C5-C6-C7-C8 -163° | 0.69 |
| 5 | C1-S2-C4-C5 -62°; S2-C4-C5-C6 -91°; C5-C6-C7-C8 -9° | 0.84 |

CC(=O)NC(=O)CCc1ccccc1:

| conformer | shape | energy above the lowest (kcal/mol) |
| --- | --- | --- |
| 1 | C1-C2-N4-C5 3°; C2-N4-C5-O6 -4°; N4-C5-C7-C8 -113°; C5-C7-C8-C9 61°; C7-C8-C9-C10 82° | 0.00 |
| 2 | C1-C2-N4-C5 3°; C2-N4-C5-O6 -3°; N4-C5-C7-C8 -117°; C5-C7-C8-C9 62°; C7-C8-C9-C10 -93° | 0.01 |
| 3 | C1-C2-N4-C5 0°; C2-N4-C5-O6 -3°; N4-C5-C7-C8 -117°; C5-C7-C8-C9 61°; C7-C8-C9-C10 -94° | 0.01 |
| 4 | C1-C2-N4-C5 0°; C2-N4-C5-O6 1°; N4-C5-C7-C8 -145°; C5-C7-C8-C9 70°; C7-C8-C9-C10 85° | 0.13 |
| 5 | C1-C2-N4-C5 0°; C2-N4-C5-O6 0°; N4-C5-C7-C8 -178°; C5-C7-C8-C9 -180°; C7-C8-C9-C10 -88° | 0.74 |

C=C(C)C[C@H](C)F:

| conformer | shape | energy above the lowest (kcal/mol) |
| --- | --- | --- |
| 1 | C1-C2-C4-C5 115°; C2-C4-C5-C6 -65° | 0.00 |
| 2 | C1-C2-C4-C5 112°; C2-C4-C5-C6 -171° | 0.32 |
| 3 | C1-C2-C4-C5 -5°; C2-C4-C5-C6 -173° | 0.71 |
| 4 | C1-C2-C4-C5 -80°; C2-C4-C5-C6 -63° | 0.81 |
| 5 | C1-C2-C4-C5 -10°; C2-C4-C5-C6 -74° | 0.94 |

Cc1cc(C=O)cc2cc3ccncc3c(C)c12:

| conformer | shape | energy above the lowest (kcal/mol) |
| --- | --- | --- |
| 1 | C3-C4-C5-O6 2° | 0.00 |
| 2 | C3-C4-C5-O6 179° | 1.39 |